Geometry (computed, isolated molecules, Å, at the energy minimum):

Oc1cccc(OCCl)c1, C7H7ClO2

17
C7H7ClO2
O 2.811 0.160 -0.224
H -2.016 -0.387 1.680
Cl -1.241 -0.894 -3.203
O -1.925 0.023 -0.804
C 1.383 -0.204 1.686
H -0.072 -0.527 3.224
C -1.004 -0.279 1.320
C -0.787 -0.051 -0.037
C 1.574 0.015 0.330
C -1.804 0.424 -2.119
C 0.085 -0.354 2.170
H 2.232 -0.263 2.355
H 0.694 0.225 -1.599
C 0.494 0.091 -0.548
H -2.795 0.693 -2.461
H 3.472 0.085 0.467
H -1.101 1.244 -2.237

Rotational constants (GHz): 2.007, 0.721, 0.561

SCOc1cccc(Cc2ccccc2)c1, C14H14OS

30
C14H14OS
H -1.186 2.456 -0.500
C -0.106 0.733 -2.831
H -2.528 -2.453 1.603
H 0.840 -1.512 1.206
H -2.264 -1.355 3.808
H -2.119 -1.180 -0.470
C -1.517 1.264 1.787
O 3.159 -0.623 -0.666
H -1.230 2.306 1.840
C 2.099 -0.248 -2.718
H 2.763 0.161 1.210
H -1.620 1.032 3.919
C -1.655 0.656 0.542
C 0.959 0.413 -0.698
C -2.023 -0.692 0.492
H -0.957 1.051 -3.418
C -2.245 -1.411 1.659
H 0.914 0.500 0.378
C -0.139 0.842 -1.447
S 2.022 -2.132 1.304
C 3.068 -0.768 0.731
H 1.040 0.110 -4.537
H 4.071 -1.022 1.059
H -2.207 1.357 -1.406
H 2.965 -0.691 -3.188
C 2.063 -0.145 -1.328
C -2.098 -0.794 2.900
C 1.018 0.198 -3.460
C -1.350 1.402 -0.732
C -1.737 0.545 2.961

Rotational constants (GHz): 0.625, 0.394, 0.276

Sc1cccc(OCBr)c1, C7H7BrOS

17
C7H7BrOS
C -0.119 -0.845 1.801
H 1.612 0.414 1.502
C 0.709 -0.000 1.076
H -2.488 -1.406 -0.546
Br -0.280 2.821 -2.482
H 0.791 0.594 -2.778
S 0.229 -1.313 3.464
C -1.278 -1.360 1.213
H -1.049 0.105 -1.840
H -1.927 -2.015 1.775
C 1.100 1.451 -2.187
O 1.287 1.153 -0.858
H 2.017 1.892 -2.555
C -0.767 -0.170 -0.836
C 0.383 0.325 -0.237
H 1.370 -0.627 3.579
C -1.588 -1.017 -0.092

Rotational constants (GHz): 2.381, 0.310, 0.291

Sc1cccc(OCC2CC2)c1, C10H12OS

24
C10H12OS
H 3.629 -0.399 -3.002
H 2.155 -1.838 0.770
H -1.171 1.370 2.915
C -3.164 0.802 2.116
C 2.035 -1.252 -0.129
S 1.360 1.277 -3.845
C -2.138 -0.224 1.726
C 0.850 -0.534 -0.310
H -3.227 1.699 1.517
C -1.934 0.607 2.957
C 0.663 0.231 -1.457
C -1.295 0.050 0.527
H -2.401 -1.262 1.873
H -1.787 -0.296 -0.387
H -0.245 0.793 -1.613
H -4.107 0.448 2.501
C 2.851 -0.435 -2.253
H 2.518 1.025 -4.462
C 3.019 -1.198 -1.098
O -0.061 -0.639 0.689
C 1.672 0.277 -2.426
H -2.046 0.127 3.916
H 3.935 -1.755 -0.960
H -1.111 1.125 0.436

Rotational constants (GHz): 1.616, 0.375, 0.312

Sc1cccc(OCCc2ccccc2)c1, C14H14OS

30
C14H14OS
S 5.431 0.105 -3.210
C -4.368 -0.691 1.278
H 0.713 1.985 -0.771
H 0.196 0.484 0.841
H -0.887 -2.205 -0.098
C -0.030 -0.258 0.070
C -0.696 -1.472 0.687
H 3.308 -1.292 -1.705
H -5.296 -0.718 0.725
C 1.609 1.597 -1.231
C 3.092 -0.235 -1.773
H -0.009 -1.925 1.401
C -3.157 -0.235 3.304
C 1.927 0.244 -1.172
H 5.287 -1.195 -2.938
C 2.474 2.462 -1.900
H -5.273 0.054 3.077
C -4.355 -0.258 2.599
C -3.187 -1.098 0.667
H -3.141 0.095 4.333
C -1.980 -1.080 1.364
H 4.292 2.684 -3.018
C 3.632 2.002 -2.501
H -3.202 -1.440 -0.360
O 1.167 -0.697 -0.551
C 3.941 0.640 -2.433
H 2.230 3.514 -1.950
C -1.979 -0.643 2.689
H -1.049 -0.630 3.244
H -0.691 0.204 -0.669

Rotational constants (GHz): 1.732, 0.146, 0.141

C#CCc1cccc(OP(=O)(O)O)c1, C9H9O4P

23
C9H9O4P
P -3.280 -0.407 0.991
C 0.949 -1.751 0.323
C -0.160 0.603 -0.633
H -5.267 -0.623 0.296
C 3.511 1.355 -1.113
C 4.699 1.151 -1.100
O -2.800 0.775 1.919
H -0.624 1.508 -0.999
C -0.433 -1.614 0.307
C 2.073 1.602 -1.128
H 2.849 -0.850 -0.124
C 1.775 -0.730 -0.137
H 1.385 -2.667 0.694
H 1.768 1.843 -2.148
C 1.226 0.453 -0.619
O -4.646 0.103 0.395
O -2.342 -0.233 -0.264
H 1.864 2.490 -0.528
H -2.904 0.552 2.848
H 5.746 0.977 -1.092
C -0.964 -0.425 -0.173
H -1.090 -2.395 0.659
O -3.334 -1.716 1.626

Rotational constants (GHz): 1.839, 0.277, 0.257